**Conformers (computed, isolated molecules, atoms numbered as in the SMILES, hydrogens last, ±0.4 kJ/mol)**

CN([C@@H]1CS[C@H]2CNCCCO[C@@H]21)S(=O)(=O)[C@@H]1CCCNC1

| conformer | shape | relative energy (kJ/mol) |
| --- | --- | --- |
| 1 | C1-N2-C3-C4 65°; C1-N2-S14-O15 -22°; N2-S14-C17-C18 -63°; S14 on C17 equatorial | 0.00 |
| 2 | C1-N2-C3-C4 42°; C1-N2-S14-O15 -163°; N2-S14-C17-C18 -178°; S14 on C17 equatorial | 1.35 |
| 3 | C1-N2-C3-C4 -149°; C1-N2-S14-O15 -155°; N2-S14-C17-C18 -173°; S14 on C17 equatorial | 8.91 |
| 4 | C1-N2-C3-C4 65°; C1-N2-S14-O15 9°; N2-S14-C17-C18 55°; S14 on C17 axial | 9.09 |
| 5 | C1-N2-C3-C4 -173°; C1-N2-S14-O15 21°; N2-S14-C17-C18 55°; S14 on C17 equatorial | 13.92 |

CN([C@@H]1CS[C@H]2CNCCCO[C@@H]21)S(=O)(=O)[C@H]1CCCNC1

| conformer | shape | relative energy (kJ/mol) |
| --- | --- | --- |
| 1 | C1-N2-C3-C4 63°; C1-N2-S14-O15 155°; N2-S14-C17-C18 174°; S14 on C17 equatorial | 0.00 |
| 2 | C1-N2-C3-C4 37°; C1-N2-S14-O15 -166°; N2-S14-C17-C18 57°; S14 on C17 equatorial | 7.08 |
| 3 | C1-N2-C3-C4 71°; C1-N2-S14-O15 -154°; N2-S14-C17-C18 174°; S14 on C17 equatorial | 11.42 |
| 4 | C1-N2-C3-C4 134°; C1-N2-S14-O15 163°; N2-S14-C17-C18 175°; S14 on C17 equatorial | 16.83 |
| 5 | C1-N2-C3-C4 53°; C1-N2-S14-O15 13°; N2-S14-C17-C18 -76°; S14 on C17 axial | 20.02 |

CN([C@@H]1CNCCC[C@@H]1Cl)[C@H]1Cc2c(C=O)nsc2N1

| conformer | shape | relative energy (kJ/mol) |
| --- | --- | --- |
| 1 | C1-N2-C3-C4 78°; C1-N2-C11-C12 -77°; C13-C14-C15-O16 1° | 0.00 |
| 2 | C1-N2-C3-C4 -165°; C1-N2-C11-C12 -58°; C13-C14-C15-O16 0° | 4.20 |
| 3 | C1-N2-C3-C4 33°; C1-N2-C11-C12 165°; C13-C14-C15-O16 1° | 5.08 |
| 4 | C1-N2-C3-C4 -92°; C1-N2-C11-C12 -73°; C13-C14-C15-O16 1° | 5.91 |
| 5 | C1-N2-C3-C4 -69°; C1-N2-C11-C12 -71°; C13-C14-C15-O16 2° | 11.65 |

CN([C@@H]1Cc2c(C=O)nsc2N1)[C@@H]1CNCCC[C@H]1Cl

| conformer | shape | relative energy (kJ/mol) |
| --- | --- | --- |
| 1 | C1-N2-C3-C4 63°; C5-C6-C7-O8 1°; C1-N2-C13-C14 -134° | 0.00 |
| 2 | C1-N2-C3-C4 57°; C5-C6-C7-O8 0°; C1-N2-C13-C14 41° | 0.15 |
| 3 | C1-N2-C3-C4 65°; C5-C6-C7-O8 0°; C1-N2-C13-C14 87°; hydrogen bond N12-H···N15 2.15 Å | 6.09 |
| 4 | C1-N2-C3-C4 73°; C5-C6-C7-O8 -1°; C1-N2-C13-C14 -133° | 7.19 |
| 5 | C1-N2-C3-C4 67°; C5-C6-C7-O8 -1°; C1-N2-C13-C14 45° | 7.72 |

CN([C@@H]1N[C@@H]1[C@H](O)F)[C@@]1(C#N)CS[C@@H](C#N)N1

| conformer | shape | relative energy (kJ/mol) |
| --- | --- | --- |
| 1 | C1-N2-C3-N4 157°; N4-C5-C6-O7 -35°; C5-C6-O7-H25 -34°; C1-N2-C9-C10 60°; hydrogen bond O7-H···N2 1.93 Å | 0.00 |
| 2 | C1-N2-C3-N4 -59°; N4-C5-C6-O7 -152°; C5-C6-O7-H25 -58°; C1-N2-C9-C10 -60°; hydrogen bond N17-H···O7 2.06 Å | 3.69 |
| 3 | C1-N2-C3-N4 156°; N4-C5-C6-O7 -35°; C5-C6-O7-H25 -43°; C1-N2-C9-C10 57°; hydrogen bond O7-H···N2 1.92 Å | 7.31 |
| 4 | C1-N2-C3-N4 166°; N4-C5-C6-O7 -31°; C5-C6-O7-H25 -39°; C1-N2-C9-C10 -40°; hydrogen bond O7-H···N2 1.96 Å; hydrogen bond N17-H···N4 2.06 Å | 13.39 |
| 5 | C1-N2-C3-N4 158°; N4-C5-C6-O7 -159°; C5-C6-O7-H25 177°; C1-N2-C9-C10 69° | 17.86 |

CN([C@@H]1N[C@@H]1[C@H](O)F)[C@@]1(C#N)CS[C@H](C#N)N1

| conformer | shape | relative energy (kJ/mol) |
| --- | --- | --- |
| 1 | C1-N2-C3-N4 157°; N4-C5-C6-O7 -35°; C5-C6-O7-H25 -33°; C1-N2-C9-C10 60°; hydrogen bond O7-H···N2 1.91 Å | 0.00 |
| 2 | C1-N2-C3-N4 158°; N4-C5-C6-O7 -34°; C5-C6-O7-H25 -35°; C1-N2-C9-C10 69°; hydrogen bond O7-H···N2 1.90 Å | 4.07 |
| 3 | C1-N2-C3-N4 150°; N4-C5-C6-O7 -171°; C5-C6-O7-H25 180°; C1-N2-C9-C10 53° | 4.43 |
| 4 | C1-N2-C3-N4 -63°; N4-C5-C6-O7 -41°; C5-C6-O7-H25 -44°; C1-N2-C9-C10 -52°; hydrogen bond O7-H···N2 1.98 Å | 8.84 |
| 5 | C1-N2-C3-N4 150°; N4-C5-C6-O7 -34°; C5-C6-O7-H25 -31°; C1-N2-C9-C10 -69°; hydrogen bond O7-H···N2 1.95 Å | 14.06 |